**Enthalpies of isomers, calculated (gas phase, 298.15 K)**

C12H22N4O2 (±3 kJ/mol)

{"isomer": "N[C@@H]1C[C@@H](/N=N/[C@@H]2CCOC2)C[C@@H]2COCN[C@H]21", "relative_enthalpy_kj_per_mol": 169}
{"isomer": "CC(=O)N[C@@H]1CN[C@@H](N[C@H]2CNCC[C@H]2C=O)C1", "relative_enthalpy_kj_per_mol": 0}

C9H16F2N5O3PS2 (±1.3 kJ/mol)

{"isomer": "C[P@@](CF)[C@@H](NO)n1nc2c(c1F)SC[C@@H](S(N)(=O)=O)CN2", "relative_enthalpy_kj_per_mol": 12}
{"isomer": "C[P@@](CF)[C@H](NO)n1nc2c(c1F)SC[C@@H](S(N)(=O)=O)CN2", "relative_enthalpy_kj_per_mol": 8}
{"isomer": "C[P@@](CF)[C@@H](NO)n1nc2c(c1F)SC[C@H](S(N)(=O)=O)CN2", "relative_enthalpy_kj_per_mol": 7}
{"isomer": "C[P@@](CF)[C@H](NO)n1nc2c(c1F)SC[C@H](S(N)(=O)=O)CN2", "relative_enthalpy_kj_per_mol": 0}

C7H12O4S (±0.9 kJ/mol)

{"isomer": "CC(=O)OC/C=C/CS(C)(=O)=O", "relative_enthalpy_kj_per_mol": 0}
{"isomer": "CC(=O)OC/C=C\\CS(C)(=O)=O", "relative_enthalpy_kj_per_mol": 0}

C14H16N6O3 (±1.4 kJ/mol)

{"isomer": "NC(=O)[C@@H]1C[C@@H](C[C@@H](/C=N\\c2ccon2)/N=C/c2cnoc2)N1", "relative_enthalpy_kj_per_mol": 8}
{"isomer": "NC(=O)[C@@H]1C[C@@H](C[C@@H](/C=N/c2ccon2)/N=C\\c2cnoc2)N1", "relative_enthalpy_kj_per_mol": 7}
{"isomer": "NC(=O)[C@@H]1C[C@@H](C[C@@H](/C=N/c2ccon2)/N=C/c2cnoc2)N1", "relative_enthalpy_kj_per_mol": 2}
{"isomer": "NC(=O)[C@@H]1C[C@@H](C[C@H](/C=N/c2ccon2)/N=C/c2cnoc2)N1", "relative_enthalpy_kj_per_mol": 0}

C7H7BrO2 (±1.9 kJ/mol)

{"isomer": "C#C[C@@H](C=C)OC(=O)CBr", "relative_enthalpy_kj_per_mol": 162}
{"isomer": "O=C(CBr)Cc1ccco1", "relative_enthalpy_kj_per_mol": 0}

C15H17N (±1.1 kJ/mol)

{"isomer": "N#CC[C@@H]1CCC=C[C@@H]1Cc1ccccc1", "relative_enthalpy_kj_per_mol": 3}
{"isomer": "N#CC[C@@H]1CCC=C[C@H]1Cc1ccccc1", "relative_enthalpy_kj_per_mol": 0}